**Effects of one substituent (computed, gas phase, 298.15 K, ±0.5 kcal/mol)**

Bond dissociation enthalpy:

substituent,molecule,product,bond dissociation enthalpy (kcal/mol)
bromo,CC(CBr)CC(F)(F)F,C[CH]CBr + [CH2]C(F)(F)F,87.5
methylsulfonyl,CC(CC(F)(F)F)CS(C)(=O)=O,C[CH]CS(C)(=O)=O + [CH2]C(F)(F)F,87.8
tert-butyl,CC(CC(C)(C)C)CC(F)(F)F,C[CH]CC(C)(C)C + [CH2]C(F)(F)F,88.4
methylthio,CSCC(C)CC(F)(F)F,C[CH]CSC + [CH2]C(F)(F)F,89.0
trifluoromethyl,CC(CC(F)(F)F)CC(F)(F)F,C[CH]CC(F)(F)F + [CH2]C(F)(F)F,89.1
chloro,CC(CCl)CC(F)(F)F,C[CH]CCl + [CH2]C(F)(F)F,89.5
nitro,CC(C[N+](=O)[O-])CC(F)(F)F,C[CH]C[N+](=O)[O-] + [CH2]C(F)(F)F,89.7
mercapto,CC(CS)CC(F)(F)F,C[CH]CS + [CH2]C(F)(F)F,90.0
isopropyl,CC(C)CC(C)CC(F)(F)F,C[CH]CC(C)C + [CH2]C(F)(F)F,90.0
hydroxymethyl,CC(CCO)CC(F)(F)F,C[CH]CCO + [CH2]C(F)(F)F,90.1
aminomethyl,CC(CCN)CC(F)(F)F,C[CH]CCN + [CH2]C(F)(F)F,90.2
ethyl,CCCC(C)CC(F)(F)F,C[CH]CCC + [CH2]C(F)(F)F,90.2
methyl,CCC(C)CC(F)(F)F,C[CH]CC + [CH2]C(F)(F)F,90.2
formyl,CC(CC=O)CC(F)(F)F,C[CH]CC=O + [CH2]C(F)(F)F,90.3
benzyl,CC(CCc1ccccc1)CC(F)(F)F,C[CH]CCc1ccccc1 + [CH2]C(F)(F)F,90.5
H,CC(C)CC(F)(F)F,C[CH]C + [CH2]C(F)(F)F,90.7
cyclopropyl,CC(CC1CC1)CC(F)(F)F,C[CH]CC1CC1 + [CH2]C(F)(F)F,90.8
carboxy,CC(CC(=O)O)CC(F)(F)F,C[CH]CC(=O)O + [CH2]C(F)(F)F,90.8
carbamoyl,CC(CC(N)=O)CC(F)(F)F,C[CH]CC(N)=O + [CH2]C(F)(F)F,90.9
acetyl,CC(=O)CC(C)CC(F)(F)F,C[CH]CC(C)=O + [CH2]C(F)(F)F,91.0
methoxycarbonyl,COC(=O)CC(C)CC(F)(F)F,C[CH]CC(=O)OC + [CH2]C(F)(F)F,91.1
fluoro,CC(CF)CC(F)(F)F,C[CH]CF + [CH2]C(F)(F)F,91.3
vinyl,C=CCC(C)CC(F)(F)F,C=CC[CH]C + [CH2]C(F)(F)F,91.4
acetoxy,CC(=O)OCC(C)CC(F)(F)F,C[CH]COC(C)=O + [CH2]C(F)(F)F,91.4
dimethylamino,CC(CN(C)C)CC(F)(F)F,C[CH]CN(C)C + [CH2]C(F)(F)F,91.5
hydroxy,CC(CO)CC(F)(F)F,C[CH]CO + [CH2]C(F)(F)F,91.6
phenyl,CC(Cc1ccccc1)CC(F)(F)F,C[CH]Cc1ccccc1 + [CH2]C(F)(F)F,91.6
cyano,CC(CC#N)CC(F)(F)F,C[CH]CC#N + [CH2]C(F)(F)F,91.9
ethynyl,C#CCC(C)CC(F)(F)F,C#CC[CH]C + [CH2]C(F)(F)F,92.0
amino,CC(CN)CC(F)(F)F,C[CH]CN + [CH2]C(F)(F)F,92.1
methoxy,COCC(C)CC(F)(F)F,C[CH]COC + [CH2]C(F)(F)F,92.2
acetamido,CC(=O)NCC(C)CC(F)(F)F,C[CH]CNC(C)=O + [CH2]C(F)(F)F,92.2

substituent,molecule,product,bond dissociation enthalpy (kcal/mol)
H,O=CCC(=O)C(F)F,[CH]=O + [CH2]C(=O)C(F)F,74.4
2-hydroxyethyl,O=C(CCO)CC(=O)C(F)F,O=[C]CCO + [CH2]C(=O)C(F)F,76.2
cyano,N#CC(=O)CC(=O)C(F)F,N#C[C]=O + [CH2]C(=O)C(F)F,76.4
methoxymethyl,COCC(=O)CC(=O)C(F)F,COC[C]=O + [CH2]C(=O)C(F)F,76.7
acetoxy,CC(=O)OC(=O)CC(=O)C(F)F,CC(=O)O[C]=O + [CH2]C(=O)C(F)F,81.0
hydroxy,O=C(O)CC(=O)C(F)F,O=[C]O + [CH2]C(=O)C(F)F,83.4

Deprotonation enthalpy:

substituent,molecule,product,deprotonation enthalpy (kcal/mol)
formyl,C#CCC(=O)C=O,C#C[CH-]C(=O)C=O,336.0
acetoxy,C#CCC(=O)OC(C)=O,C#C[CH-]C(=O)OC(C)=O,337.9
acetyl,C#CCC(=O)C(C)=O,C#C[CH-]C(=O)C(C)=O,338.7
2-oxopropyl,C#CCC(=O)CC(C)=O,C#C[CH-]C(=O)CC(C)=O,342.5
phenoxy,C#CCC(=O)Oc1ccccc1,C#C[CH-]C(=O)Oc1ccccc1,344.6
allyl,C#CCC(=O)CC=C,C#C[CH-]C(=O)CC=C,346.5
H,C#CCC=O,C#C[CH-]C=O,348.1
cyclopropyl,C#CCC(=O)C1CC1,C#C[CH-]C(=O)C1CC1,348.4